# Computed conformers (isolated molecules, atoms numbered as in the SMILES, hydrogens last, from a machine-learned potential, ±0.004 eV)

## CC(C)C(O)(O)Cc1ccc(N)cc1

conformer: shape, relative energy (eV)
1: C1-C2-C4-O5 -176°; C2-C4-O5-H22 169°; C2-C4-O6-H23 70°; C2-C4-C7-C8 -167°; C4-C7-C8-C9 97°, 0.000
2: C1-C2-C4-O5 -61°; C2-C4-O5-H22 -67°; C2-C4-O6-H23 -172°; C2-C4-C7-C8 169°; C4-C7-C8-C9 81°, 0.009
3: C1-C2-C4-O5 -58°; C2-C4-O5-H22 176°; C2-C4-O6-H23 -175°; C2-C4-C7-C8 180°; C4-C7-C8-C9 89°, 0.058
4: C1-C2-C4-O5 63°; C2-C4-O5-H22 -176°; C2-C4-O6-H23 55°; C2-C4-C7-C8 51°; C4-C7-C8-C9 65°, 0.067
5: C1-C2-C4-O5 -178°; C2-C4-O5-H22 -175°; C2-C4-O6-H23 58°; C2-C4-C7-C8 -50°; C4-C7-C8-C9 121°, 0.080

## NC(=O)[C@@H]1C[N@@]1Oc1ccccc1

1: H14-N1-C2-O3 -7°; N1-C2-C4-C5 56°; C5-N6-O7-C8 159°; N6-O7-C8-C9 -6°, 0.000
2: H14-N1-C2-O3 -8°; N1-C2-C4-C5 64°; C5-N6-O7-C8 -97°; N6-O7-C8-C9 2°, 0.009

## C=C/C=C(/C(=O)OC)c1ccc(N)cc1

1: C1-C2-C3-C4 176°; C3-C4-C5-O6 180°; C4-C5-O7-C8 180°; C3-C4-C9-C10 129°; C11-C12-N13-H25 157°, 0.000
2: C1-C2-C3-C4 177°; C3-C4-C5-O6 -6°; C4-C5-O7-C8 -180°; C3-C4-C9-C10 -56°; C11-C12-N13-H25 27°, 0.001
3: C1-C2-C3-C4 180°; C3-C4-C5-O6 -1°; C4-C5-O7-C8 -179°; C3-C4-C9-C10 -88°; C11-C12-N13-H25 156°, 0.028

## O=C(CCO)[C@@H](O)c1ccco1

1: O1-C2-C3-C4 -10°; C2-C3-C4-O5 65°; C3-C4-O5-H17 -67°; O1-C2-C6-O7 -3°; C2-C6-O7-H19 5°; hydrogen bond O5-H···O1 2.19 Å; hydrogen bond O7-H···O1 1.99 Å, 0.000
2: O1-C2-C3-C4 64°; C2-C3-C4-O5 63°; C3-C4-O5-H17 -173°; O1-C2-C6-O7 -1°; C2-C6-O7-H19 -1°; hydrogen bond O7-H···O1 1.97 Å, 0.075
3: O1-C2-C3-C4 125°; C2-C3-C4-O5 -50°; C3-C4-O5-H17 -63°; O1-C2-C6-O7 1°; C2-C6-O7-H19 -3°; hydrogen bond O7-H···O1 1.95 Å, 0.087
4: O1-C2-C3-C4 9°; C2-C3-C4-O5 177°; C3-C4-O5-H17 71°; O1-C2-C6-O7 4°; C2-C6-O7-H19 -6°; hydrogen bond O7-H···O1 1.96 Å, 0.116
5: O1-C2-C3-C4 1°; C2-C3-C4-O5 62°; C3-C4-O5-H17 -68°; O1-C2-C6-O7 152°; C2-C6-O7-H19 93°; hydrogen bond O5-H···O1 2.20 Å, 0.132

## CC#CCC(=O)N(C)Cc1ccc([N+](=O)[O-])cc1

1: C3-C4-C5-O6 -108°; C4-C5-N7-C8 -8°; C5-N7-C9-C10 97°; N7-C9-C10-C11 123°; C12-C13-N14-O15 1°, 0.000
2: C3-C4-C5-O6 -109°; C4-C5-N7-C8 -10°; C5-N7-C9-C10 94°; N7-C9-C10-C11 -67°; C12-C13-N14-O15 -1°, 0.001
3: C3-C4-C5-O6 120°; C4-C5-N7-C8 -178°; C5-N7-C9-C10 109°; N7-C9-C10-C11 163°; C12-C13-N14-O15 -1°, 0.006
4: C3-C4-C5-O6 117°; C4-C5-N7-C8 -8°; C5-N7-C9-C10 98°; N7-C9-C10-C11 -66°; C12-C13-N14-O15 1°, 0.018
5: C3-C4-C5-O6 111°; C4-C5-N7-C8 -178°; C5-N7-C9-C10 -89°; N7-C9-C10-C11 -171°; C12-C13-N14-O15 0°, 0.050

## COC(=O)C[Si@@](C)(CC(N)=O)c1cnc(CO)c(CO)c1

1: C1-O2-C3-O4 1°; O2-C3-C5-Si6 104°; C3-C5-Si6-C7 -50°; C5-Si6-C8-C9 -147°; Si6-C8-C9-N10 105°; hydrogen bond O17-H···N14 1.98 Å, 0.000
2: C1-O2-C3-O4 2°; O2-C3-C5-Si6 106°; C3-C5-Si6-C7 75°; C5-Si6-C8-C9 69°; Si6-C8-C9-N10 112°; hydrogen bond O17-H···N14 1.97 Å, 0.012
3: C1-O2-C3-O4 -4°; O2-C3-C5-Si6 -148°; C3-C5-Si6-C7 -80°; C5-Si6-C8-C9 58°; Si6-C8-C9-N10 118°; hydrogen bond O17-H···N14 1.96 Å, 0.020
4: C1-O2-C3-O4 3°; O2-C3-C5-Si6 113°; C3-C5-Si6-C7 64°; C5-Si6-C8-C9 -158°; Si6-C8-C9-N10 123°; hydrogen bond O17-H···N14 1.96 Å, 0.056
5: C1-O2-C3-O4 2°; O2-C3-C5-Si6 102°; C3-C5-Si6-C7 69°; C5-Si6-C8-C9 74°; Si6-C8-C9-N10 116°; hydrogen bond O17-H···O20 1.95 Å, 0.063